Reaction thermochemistry (computed, isolated molecules, 298.15 K, ±0.6 kcal/mol)

| reaction | type | ΔH (kcal/mol) |
| --- | --- | --- |
| CC(=O)C1CCNCC1 + ClCl -> O=C(CCl)C1CCNCC1 + Cl | chlorination of a saturated carbon | -26.2 |
| CC(=O)C1CCNCC1 + ClCl -> CC(=O)C1CCNCC1Cl + Cl | chlorination of a saturated carbon | -32.5 |
| CC(=O)N1CCCCC1 + C -> CC + O=CN1CCCCC1 | exchange of groups with methane | 6.2 |
| CC(=O)N1CCCCC1 + ClCl -> CC(=O)N1CCCC(Cl)C1 + Cl | chlorination of a saturated carbon | -31.6 |
| CC(C)C1CCNCC1 + C -> CC + CCC1CCNCC1 | exchange of groups with methane | 3.2 |
| CC(C)C1CCNCC1 + ClCl -> CC(CCl)C1CCNCC1 + Cl | chlorination of a saturated carbon | -29.4 |
| CC1CCN(C#N)CC1 + O -> CC1CCN(C(N)=O)CC1 | addition of water to the C≡N bond | -28.8 |
| CC1CCN(C#N)CC1 + ClCl -> CC1CCN(C#N)CC1Cl + Cl | chlorination of a saturated carbon | -30.1 |
| CC1CCN(C)CC1 + ClCl -> CC1CCN(CCl)CC1 + Cl | chlorination of a saturated carbon | -34.5 |
| CC1CCN(C)CC1 + ClCl -> CC1CCN(C)CC1Cl + Cl | chlorination of a saturated carbon | -31.9 |
| CC1CCN(Cl)CC1 + ClCl -> CC1CCN(Cl)CC1Cl + Cl | chlorination of a saturated carbon | -29.1 |
| CC1CCN(Cl)CC1 + ClCl -> ClCC1CCN(Cl)CC1 + Cl | chlorination of a saturated carbon | -29.9 |
| CC1CCN(S)CC1 + ClCl -> CC1CCN(S)C(Cl)C1 + Cl | chlorination of a saturated carbon | -40.1 |
| CC1CCN(S)CC1 + ClCl -> SN1CCC(CCl)CC1 + Cl | chlorination of a saturated carbon | -32.7 |
| CCC1CCN(N)CC1 + ClCl -> CCC1(Cl)CCN(N)CC1 + Cl | chlorination of a saturated carbon | -33.8 |
| CCC1CCN(N)CC1 + C -> CC + CC1CCN(N)CC1 | exchange of groups with methane | 2.2 |